# Calculated conformers (isolated molecules, atoms numbered as in the SMILES, hydrogens last, ±0.4 kJ/mol)

## COC[C@@H]1OC[C@](NC(C)=O)(C(=O)NC2NCCN2)C[C@H]1SC

conformer,shape,relative energy (kJ/mol)
1,C1-O2-C3-C4 179°; O2-C3-C4-O5 -71°; C6-C7-N8-C9 64°; C7-N8-C9-C10 174°; C6-C7-C12-O13 137°; C3 on C4 equatorial; N8 on C7 equatorial; C12 on C7 axial; S22 on C21 equatorial; hydrogen bond N8-H···O13 2.04 Å; hydrogen bond N14-H···O5 1.94 Å,0.00
2,C1-O2-C3-C4 -61°; O2-C3-C4-O5 -40°; C6-C7-N8-C9 -176°; C7-N8-C9-C10 -165°; C6-C7-C12-O13 -93°; C3 on C4 axial; N8 on C7 axial; C12 on C7 equatorial; S22 on C21 axial,14.33
3,C1-O2-C3-C4 87°; O2-C3-C4-O5 -164°; C6-C7-N8-C9 171°; C7-N8-C9-C10 -169°; C6-C7-C12-O13 -12°; C3 on C4 axial; N8 on C7 axial; C12 on C7 equatorial; S22 on C21 axial; hydrogen bond N14-H···O11 1.77 Å; hydrogen bond N19-H···O13 2.26 Å,14.47
4,C1-O2-C3-C4 -176°; O2-C3-C4-O5 74°; C6-C7-N8-C9 165°; C7-N8-C9-C10 -170°; C6-C7-C12-O13 1°; hydrogen bond N14-H···O11 1.92 Å; hydrogen bond N16-H···O13 2.28 Å,16.82
5,C1-O2-C3-C4 180°; O2-C3-C4-O5 66°; C6-C7-N8-C9 165°; C7-N8-C9-C10 154°; C6-C7-C12-O13 134°; C3 on C4 equatorial; N8 on C7 equatorial; C12 on C7 axial; S22 on C21 equatorial; hydrogen bond N14-H···O5 1.95 Å,17.05

## COC[C@@H]1c2cncc(S(N)(=O)=O)c2[C@@H]1B(O)O

conformer,shape,relative energy (kJ/mol)
1,C1-O2-C3-C4 -178°; O2-C3-C4-C5 179°; C8-C9-S10-N11 120°; C9-S10-N11-H27 135°; C14-C15-B16-O17 -147°; hydrogen bond O17-H···O2 1.85 Å; hydrogen bond O18-H···O12 1.83 Å,0.00
2,C1-O2-C3-C4 -171°; O2-C3-C4-C5 158°; C8-C9-S10-N11 82°; C9-S10-N11-H27 63°; C14-C15-B16-O17 -38°,19.16
3,C1-O2-C3-C4 177°; O2-C3-C4-C5 -73°; C8-C9-S10-N11 134°; C9-S10-N11-H27 -65°; C14-C15-B16-O17 96°; hydrogen bond N11-H···O17 2.15 Å,25.99
4,C1-O2-C3-C4 174°; O2-C3-C4-C5 54°; C8-C9-S10-N11 164°; C9-S10-N11-H27 -135°; C14-C15-B16-O17 26°; hydrogen bond N11-H···O17 2.25 Å,29.82
5,C1-O2-C3-C4 177°; O2-C3-C4-C5 -73°; C8-C9-S10-N11 110°; C9-S10-N11-H27 -107°; C14-C15-B16-O17 131°,30.07

## COC[C@@H]1c2nnncc2O[C@@H]1S(=O)(=O)NC(C)C

conformer,shape,relative energy (kJ/mol)
1,C1-O2-C3-C4 172°; O2-C3-C4-C5 49°; O11-C12-S13-O14 -176°; C12-S13-N16-C17 86°; S13-N16-C17-C18 -151°; hydrogen bond N16-H···O2 1.92 Å,0.00
2,C1-O2-C3-C4 -168°; O2-C3-C4-C5 -172°; O11-C12-S13-O14 57°; C12-S13-N16-C17 -122°; S13-N16-C17-C18 -82°,14.75
3,C1-O2-C3-C4 173°; O2-C3-C4-C5 -78°; O11-C12-S13-O14 -178°; C12-S13-N16-C17 101°; S13-N16-C17-C18 -160°,18.05
4,C1-O2-C3-C4 170°; O2-C3-C4-C5 -81°; O11-C12-S13-O14 166°; C12-S13-N16-C17 73°; S13-N16-C17-C18 -137°,19.61
5,C1-O2-C3-C4 76°; O2-C3-C4-C5 -102°; O11-C12-S13-O14 161°; C12-S13-N16-C17 -97°; S13-N16-C17-C18 -89°,20.54

## COC[C@@H]1c2nnncc2O[C@H]1S(=O)(=O)NC(C)C

conformer,shape,relative energy (kJ/mol)
1,C1-O2-C3-C4 -177°; O2-C3-C4-C5 60°; O11-C12-S13-O14 173°; C12-S13-N16-C17 -101°; S13-N16-C17-C18 155°,0.00
2,C1-O2-C3-C4 72°; O2-C3-C4-C5 168°; O11-C12-S13-O14 172°; C12-S13-N16-C17 -102°; S13-N16-C17-C18 -79°,3.98
3,C1-O2-C3-C4 -174°; O2-C3-C4-C5 62°; O11-C12-S13-O14 56°; C12-S13-N16-C17 -102°; S13-N16-C17-C18 72°,6.16
4,C1-O2-C3-C4 72°; O2-C3-C4-C5 168°; O11-C12-S13-O14 56°; C12-S13-N16-C17 -66°; S13-N16-C17-C18 -126°,6.82
5,C1-O2-C3-C4 178°; O2-C3-C4-C5 174°; O11-C12-S13-O14 -170°; C12-S13-N16-C17 100°; S13-N16-C17-C18 88°,9.31

## COCC[C@@H](C(=O)OC)[P@@](CN)c1cncnn1

conformer,shape,relative energy (kJ/mol)
1,C1-O2-C3-C4 -179°; O2-C3-C4-C5 58°; C3-C4-C5-C6 65°; C4-C5-C6-O7 28°; C5-C6-O8-C9 -173°,0.00
2,C1-O2-C3-C4 -180°; O2-C3-C4-C5 57°; C3-C4-C5-C6 63°; C4-C5-C6-O7 27°; C5-C6-O8-C9 -173°,1.64
3,C1-O2-C3-C4 -177°; O2-C3-C4-C5 65°; C3-C4-C5-C6 86°; C4-C5-C6-O7 18°; C5-C6-O8-C9 -177°; hydrogen bond N12-H···O2 2.26 Å,6.15
4,C1-O2-C3-C4 -180°; O2-C3-C4-C5 179°; C3-C4-C5-C6 -60°; C4-C5-C6-O7 126°; C5-C6-O8-C9 -179°; hydrogen bond N12-H···N18 2.24 Å,7.05
5,C1-O2-C3-C4 -179°; O2-C3-C4-C5 59°; C3-C4-C5-C6 64°; C4-C5-C6-O7 38°; C5-C6-O8-C9 -176°,7.52

## COCC[C@@]1(Br)C[C@@H](O)[C@@H](F)[C@@H](C#N)[C@H]1B(O)O

conformer,shape,relative energy (kJ/mol)
1,C1-O2-C3-C4 -177°; O2-C3-C4-C5 74°; C3-C4-C5-Br6 71°; C7-C8-O9-H29 -61°; C12-C15-B16-O17 115°; C4 on C5 equatorial; Br6 on C5 axial; O9 on C8 equatorial; F11 on C10 axial; C13 on C12 equatorial; B16 on C15 axial,0.00
2,C1-O2-C3-C4 -174°; O2-C3-C4-C5 104°; C3-C4-C5-Br6 -51°; C7-C8-O9-H29 67°; C12-C15-B16-O17 121°; C4 on C5 equatorial; Br6 on C5 axial; O9 on C8 equatorial; F11 on C10 axial; C13 on C12 equatorial; B16 on C15 axial,10.55
3,C1-O2-C3-C4 179°; O2-C3-C4-C5 -59°; C3-C4-C5-Br6 85°; C7-C8-O9-H29 -62°; C12-C15-B16-O17 -61°; C4 on C5 equatorial; Br6 on C5 axial; O9 on C8 equatorial; F11 on C10 axial; C13 on C12 equatorial; B16 on C15 axial,14.03
4,C1-O2-C3-C4 179°; O2-C3-C4-C5 179°; C3-C4-C5-Br6 -64°; C7-C8-O9-H29 69°; C12-C15-B16-O17 107°; C4 on C5 equatorial; Br6 on C5 axial; O9 on C8 equatorial; F11 on C10 axial; C13 on C12 equatorial; B16 on C15 axial,23.41
5,C1-O2-C3-C4 -84°; O2-C3-C4-C5 175°; C3-C4-C5-Br6 -67°; C7-C8-O9-H29 68°; C12-C15-B16-O17 108°; C4 on C5 equatorial; Br6 on C5 axial; O9 on C8 equatorial; F11 on C10 axial; C13 on C12 equatorial; B16 on C15 axial,28.33